## Geometry, calculated (gas phase, Å, at the energy minimum)

21
C6H11NO3
C 0.640 2.012 -0.263
C -0.177 -1.629 -1.102
C -0.009 -0.416 -0.202
H -0.574 1.004 -1.701
H 2.010 3.517 0.278
H 2.588 2.322 -1.007
H -0.125 2.356 0.422
O -0.431 -0.860 2.723
H 0.801 -2.823 -2.152
O -1.232 -2.122 -1.405
H -2.375 -1.081 2.029
H -2.010 -0.203 0.021
H -0.536 0.069 2.941
H 1.133 0.565 -1.746
O 1.003 -2.082 -1.566
H 0.835 -0.597 0.462
H -1.127 -2.168 1.388
N -1.185 -0.182 0.609
C -1.340 -1.137 1.685
C 1.807 2.650 -0.333
C 0.304 0.805 -1.080

Structure: C=CC[C@@H](NCO)C(=O)O

31
C9H20OSi
H -1.153 1.308 1.501
C -1.071 -1.907 2.300
C -0.183 0.987 1.882
H 1.248 2.688 -0.826
C -0.014 0.717 -2.132
H 0.461 1.045 -3.063
H -1.027 -1.786 3.384
H -1.950 -0.128 -0.359
H -0.181 1.122 2.965
H -0.880 -2.958 2.075
O -0.551 1.851 -1.463
C -1.386 -0.840 -0.965
H -2.041 0.266 -2.761
H 2.136 -2.279 1.777
H 0.569 1.657 1.462
H -2.088 -1.677 1.981
C 1.899 -1.239 2.012
H 2.647 -0.611 1.524
Si 0.170 -0.797 1.448
C 0.045 -1.040 -0.408
H -1.949 -1.772 -0.985
H 1.538 0.604 -0.616
H -0.854 -1.019 -3.054
H 0.652 3.249 -2.402
H 2.009 -1.108 3.089
C 0.348 2.931 -1.399
H 1.648 -0.631 -1.850
C -1.169 -0.242 -2.354
H 0.356 -2.066 -0.624
C 0.943 -0.073 -1.232
H -0.168 3.749 -0.906

Structure: CO[C@@H]1CC[C@H]([Si](C)(C)C)C1

26
C7H14N2O2S
O 1.148 -2.101 1.174
H 0.254 0.340 -1.872
H -1.828 1.559 3.784
O -0.397 1.801 0.421
H 2.393 0.011 -0.730
H -0.161 -0.485 -4.303
N 0.040 0.470 2.193
H -1.285 -1.800 -4.688
H -1.040 -1.217 0.425
H 3.083 -1.588 -0.337
H 1.950 -1.393 -1.700
C 1.051 -1.344 0.231
C -0.569 -0.216 -1.423
N -1.156 2.225 3.429
S -0.874 -1.728 -2.364
H -1.905 -0.290 -3.998
C -1.073 -0.991 -3.993
H -1.535 2.629 2.583
C 2.202 -1.063 -0.692
H 0.535 1.198 4.052
H 0.212 -0.474 2.499
H -1.449 0.422 -1.450
C -0.208 0.689 0.886
H 0.767 2.337 2.721
C 0.099 1.585 3.134
C -0.253 -0.579 0.017

Structure: CSC[C@@H](C(C)=O)C(=O)NCN